Computed bond strengths (gas phase, 298.15 K, some bonds left out, ±3 kJ/mol)

CN(C)c1c(Cc2nnno2)ncnc1N(C)C(F)C#N

bond	radicals formed	bond dissociation enthalpy (kJ/mol)
C-N	C[N]c1ncnc(Cc2nnno2)c1N(C)C + N#C[CH]F	291
C-N	[CH3] + C[N]c1c(Cc2nnno2)ncnc1N(C)C(F)C#N	292
C-N	CN(C)c1c(Cc2nnno2)ncnc1[N]C(F)C#N + [CH3]	307
C-C	CN(C)c1[c]ncnc1N(C)C(F)C#N + [CH2]c1nnno1	359
C-H	CN(C)c1c([CH]c2nnno2)ncnc1N(C)C(F)C#N + [H]	367
C-H	CN(C)c1c(Cc2nnno2)ncnc1N(C)[C](F)C#N + [H]	371
C-H	[CH2]N(C)c1c(Cc2nnno2)ncnc1N(C)C(F)C#N + [H]	375
C-N	C[N]C + CN(c1[c]c(Cc2nnno2)ncn1)C(F)C#N	375
C-F	CN(C)c1c(Cc2nnno2)ncnc1N(C)[CH]C#N + [F]	396
C-H	[CH2]N(c1ncnc(Cc2nnno2)c1N(C)C)C(F)C#N + [H]	397
C-N	CN(C)c1[c]ncnc1Cc1nnno1 + C[N]C(F)C#N	398
C-H	CN(C)c1c(Cc2nnno2)n[c]nc1N(C)C(F)C#N + [H]	459
C-C	CN(C)c1c(Cc2nnno2)ncnc1N(C)[CH]F + [C]#N	462

CN(C)c1c(F)cccc1S(C)(=O)=O

bond	radicals formed	bond dissociation enthalpy (kJ/mol)
C-N	[CH3] + C[N]c1c(F)cccc1S(C)(=O)=O	298
C-S	CN(C)c1c(F)cccc1[S](=O)=O + [CH3]	302
C-S	CN(C)c1[c]cccc1F + C[S](=O)=O	335
C-H	[CH2]N(C)c1c(F)cccc1S(C)(=O)=O + [H]	388
C-N	C[N]C + CS(=O)(=O)c1[c]c(F)ccc1	399
C-H	[CH2]S(=O)(=O)c1cccc(F)c1N(C)C + [H]	435
C-H	CN(C)c1c(F)c[c]cc1S(C)(=O)=O + [H]	476
C-H	CN(C)c1c(F)[c]ccc1S(C)(=O)=O + [H]	480
C-H	CN(C)c1c(S(C)(=O)=O)[c]ccc1F + [H]	484
C-F	CN(C)c1[c]cccc1S(C)(=O)=O + [F]	516